Conformers (calculated, isolated molecules, atoms numbered as in the SMILES, hydrogens last, machine-learned potential, ±0.004 eV)

CC(=O)NC[C@@H](C)[C@@H]1SCC1(F)F:

conformer,shape,relative energy (eV)
1,C1-C2-N4-C5 -178°; C2-N4-C5-C6 109°; N4-C5-C6-C7 -174°; C5-C6-C8-S9 -174°,0.000
2,C1-C2-N4-C5 177°; C2-N4-C5-C6 99°; N4-C5-C6-C7 -67°; C5-C6-C8-S9 169°,0.008
3,C1-C2-N4-C5 180°; C2-N4-C5-C6 -101°; N4-C5-C6-C7 62°; C5-C6-C8-S9 175°,0.024
4,C1-C2-N4-C5 -177°; C2-N4-C5-C6 -79°; N4-C5-C6-C7 174°; C5-C6-C8-S9 -72°,0.056
5,C1-C2-N4-C5 176°; C2-N4-C5-C6 -75°; N4-C5-C6-C7 160°; C5-C6-C8-S9 38°,0.064

CC(=O)NC[C@@H](C)[C@H]1SCC1(F)F:

conformer,shape,relative energy (eV)
1,C1-C2-N4-C5 -179°; C2-N4-C5-C6 101°; N4-C5-C6-C7 -172°; C5-C6-C8-S9 74°,0.000
2,C1-C2-N4-C5 175°; C2-N4-C5-C6 100°; N4-C5-C6-C7 -66°; C5-C6-C8-S9 57°,0.027
3,C1-C2-N4-C5 179°; C2-N4-C5-C6 99°; N4-C5-C6-C7 -50°; C5-C6-C8-S9 -38°,0.086
4,C1-C2-N4-C5 -175°; C2-N4-C5-C6 101°; N4-C5-C6-C7 -44°; C5-C6-C8-S9 -46°,0.091
5,C1-C2-N4-C5 -179°; C2-N4-C5-C6 78°; N4-C5-C6-C7 65°; C5-C6-C8-S9 -180°,0.111